# Computed molecules in contact (gas phase, best geometry found, against the relaxed molecules far apart, ±0.1 kcal/mol)

pair: binding energy (kcal/mol), closest contact
- FC[C@@H](F)CS with CNC(C)=O: 7.0, H···O 2.46 Å
- CN with C1CO1: 4.5, H···O 2.17 Å